## Reaction enthalpies from bond strengths, calculated (isolated molecules, 298.15 K, bond dissociation enthalpies in kJ/mol, ±3 kJ/mol)

COC(=O)COC(=O)NCCc1ccccc1 + [H][H] -> COC(=O)NCCc1ccccc1 + COC=O: ΔH -12.5 kJ/mol
  broken: C-C in COC(=O)COC(=O)NCCc1ccccc1 382.1, H-H in [H][H] 435.4
  formed: C-H in COC(=O)NCCc1ccccc1 414.1, C-H in COC=O 415.9